# Computed geometry (isolated molecules, Å, at the energy minimum)

## O/C(=C/c1cccc(OCN2CC[C@@H]3NC[C@@H]32)c1)c1ncsn1, C16H18N4O2S

Rotational constants (GHz): 0.316, 0.218, 0.150

41
C16H18N4O2S
O 1.1665 4.9964 -0.1058
N -2.1018 -1.3309 -0.3545
C -2.1900 -2.7785 -0.5179
H -2.6761 -2.8214 -2.6153
C -2.3597 -0.7890 0.9329
C 1.7834 0.0445 3.2666
H 2.7755 1.9304 2.9687
C -1.7968 -2.9617 -1.9876
H 1.2366 -0.8009 -0.3182
S 1.5187 2.3739 -3.4588
H -2.4929 0.2879 0.8563
H -0.9396 -1.4050 -3.2668
H -0.8828 0.1548 -1.2044
H 0.5547 -1.7233 3.3878
H 0.8997 -3.0660 -1.9826
C 1.5736 1.0849 -2.3396
H -3.2028 -3.1166 -0.3034
C 0.9404 1.8134 1.8654
C -0.1794 1.0287 1.5647
C 0.6784 -0.7351 2.9685
C 0.4686 -1.5168 -0.5970
N 0.6339 -2.0896 -1.9610
H -3.2743 -1.2330 1.3186
C 1.2904 2.8518 -1.1128
C 1.0507 3.2013 1.3709
H -1.5050 -3.3176 0.1462
H 1.6743 0.0398 -2.6110
C -0.3135 -0.2419 2.1197
H 2.5461 -0.3433 3.9273
C -0.7899 -1.8376 -2.2785
O -1.3721 -1.0880 1.9297
C -0.8994 -0.9195 -1.0418
H 1.2608 5.1340 -1.0568
C 1.1479 3.6516 0.1099
N 1.3104 3.4887 -2.2711
C 1.9157 1.3209 2.7285
N 1.4414 1.4956 -1.1064
H 0.3637 -2.2572 0.1964
H -0.9243 1.4441 0.9042
H 1.0526 3.9786 2.1274
H -1.3838 -3.9482 -2.1983

## O/C(=C\c1cccc(OCN2CC[C@@H]3NC[C@H]32)c1)c1ncsn1, C16H18N4O2S

Rotational constants (GHz): 0.520, 0.082, 0.074

41
C16H18N4O2S
H 0.7703 1.9167 4.3573
C 1.2605 3.4847 0.0860
C -3.3440 -3.7348 -2.2391
H -6.4875 -3.9537 -2.8646
C 2.5681 -1.3382 -0.4160
C 0.1674 -1.2808 -0.7263
C 0.6377 2.7667 3.6938
C -0.9870 -3.2969 -1.6954
H -0.8392 -4.3114 -2.0397
N 0.3886 2.5750 0.9273
H -0.3547 3.2091 3.8072
H 1.4595 -4.2540 -1.7403
H 0.6159 4.1873 -0.4403
N -3.1692 -4.9808 -2.6335
H 3.4667 -0.8365 -0.0870
H 3.2077 3.7405 1.0942
H 3.5445 -3.1438 -1.0078
H -0.2990 1.4114 -0.6290
H -0.4984 0.7215 1.0032
C -2.2612 -2.8712 -1.7513
C 0.2024 -2.5862 -1.2466
S -4.6292 -5.5675 -3.0888
H 0.5376 4.6483 2.2397
H 2.3901 5.2744 0.7229
O -2.6660 -1.6300 -1.3713
O 1.4033 0.5869 0.2052
C -5.4288 -4.1107 -2.7323
C 1.4528 4.0467 2.3191
H 1.9594 2.0008 2.2160
C 1.0538 2.6152 2.2099
H 1.5365 4.5784 4.3604
C 2.2446 4.2452 1.0450
C 1.3460 -0.6687 -0.3137
H -3.6197 -1.5875 -1.5261
C 0.1635 1.2981 0.3540
N -4.6075 -3.2002 -2.2781
H -0.7785 -0.7744 -0.6535
C 2.6002 -2.6236 -0.9296
N 1.7490 3.7922 3.7590
C 1.4288 -3.2492 -1.3417
H 1.8148 2.9010 -0.6482

## O[C@@H](/C=C/C1CC1)C1CC1, C9H14O

Rotational constants (GHz): 2.597, 0.642, 0.581

24
C9H14O
C 2.0729 -2.1488 -0.3647
O 1.4170 0.8173 1.8486
C 2.2283 -1.1327 0.7268
H 1.8029 -0.1225 -1.2027
H 1.0766 -2.4282 -0.6687
C -0.2215 -0.5197 0.6507
C -2.4413 1.6573 -1.4631
H -4.2348 1.2944 -0.2036
H -0.6192 -1.5008 0.4136
C -2.1574 0.5473 -0.4804
H 3.0917 -1.2568 1.3664
C 2.5229 -0.7538 -0.7010
C 1.0572 -0.4960 1.4407
H 3.5523 -0.6013 -0.9852
H 0.8872 -1.0425 2.3718
H -2.9544 2.3176 0.5910
H -1.6866 2.4225 -1.5682
C -3.1991 1.5955 -0.1733
H -0.5057 1.5437 0.5455
H -2.9610 1.3999 -2.3730
H -2.5290 -0.4331 -0.7457
H 2.8021 -2.9426 -0.4101
C -0.8925 0.5675 0.2703
H 1.8914 1.2157 1.1143

## O[C@@H](/C=C\C1CC1)C1CC1, C9H14O

Rotational constants (GHz): 2.179, 0.745, 0.618

24
C9H14O
C -0.8116 0.0986 -1.4866
C -1.8626 2.4301 -1.3397
H -1.5886 3.4403 -1.0784
H 0.3056 -1.5853 -2.0217
C -1.0920 1.3065 -0.6915
H -2.7001 2.0173 0.6765
C 1.8667 -1.2855 2.0765
H 3.2275 -1.0401 -0.3923
C 1.1470 -1.5727 0.7852
H -0.2488 -1.8429 2.4884
H 2.2516 -2.1165 2.6467
H -1.5541 -0.1313 -2.2450
H -0.3426 1.6029 0.0271
H 2.4624 -0.3842 2.1245
C -2.5239 1.5845 -0.2963
C 1.3354 -0.6154 -0.3616
H -2.1603 2.2888 -2.3680
H 1.3721 0.3997 0.0496
H -3.2662 0.8705 -0.6204
H 1.0497 -2.6107 0.4957
C 0.2311 -0.7271 -1.3647
C 0.3730 -1.1205 1.9837
H -0.0211 -0.1146 1.9687
O 2.5499 -0.8923 -1.0564

## CC[C@@H](CBr)CC=O, C6H11BrO

Rotational constants (GHz): 1.473, 0.976, 0.676

19
C6H11BrO
H 1.7034 -1.9521 0.8430
H -0.3501 -1.7920 -0.5330
C 1.3175 0.5280 -0.3673
H -0.1210 0.7531 1.1198
H -2.1490 0.4486 -0.4084
H 0.8340 -1.3560 2.2592
H -1.9790 2.6972 -1.4939
H 1.4506 1.5869 -0.5543
C -1.1612 0.7867 -0.7396
C -0.0738 0.2223 0.1620
C -1.2231 2.2862 -0.8013
Br 1.6883 -0.3566 -2.0723
H -1.0539 0.4123 -1.7625
H 2.0919 0.1756 0.3048
H -1.3022 -1.3674 0.8748
C 0.7275 -1.9092 1.3251
O -0.5287 3.0303 -0.1506
C -0.3136 -1.2637 0.4221
H 0.4425 -2.9302 1.5725

## C#COc1nc(OCc2ncno2)cc(C(F)(F)F)c1OCC, C13H10F3N3O4

Rotational constants (GHz): 0.438, 0.172, 0.139

33
C13H10F3N3O4
H -1.5385 -1.9440 -2.3000
H -0.9774 4.8160 0.0118
N 2.2689 -2.7822 0.4565
H -1.1527 4.6771 -1.7425
H -0.1228 -4.5989 1.0219
C -1.2610 -1.2654 -1.5106
H -0.6819 -3.1444 1.8780
N -0.3618 -0.9578 0.6824
N 3.0924 -2.6741 2.5608
C 0.5371 0.5973 2.5556
C 1.1873 0.1526 3.4607
C -0.7150 -1.7390 -0.3222
H 4.2992 -2.2137 0.9426
F -2.2581 -0.2425 -3.7944
H 0.4017 5.1511 -1.0432
C -1.0516 0.9582 -0.5843
C -0.0571 3.0755 -0.8332
C -0.5209 0.3394 0.5443
F -3.1804 1.3074 -2.6257
O -0.5469 -3.0724 -0.1925
C -0.0636 -3.5138 1.0610
C -1.4259 0.1048 -1.6245
C 3.3290 -2.5219 1.2912
H 0.6139 2.8959 0.0072
H 1.7634 -0.2622 4.2489
F -1.2023 1.5948 -3.4313
O 1.7451 -3.0661 2.5814
H 0.4308 2.7534 -1.7548
C 1.3498 -3.0971 1.3095
C -2.0229 0.6974 -2.8751
O -1.2564 2.2962 -0.6562
O -0.1464 1.1584 1.5832
C -0.4749 4.5200 -0.9064